Geometry and vibrations (calculated, isolated molecules, Å, at the energy minimum)

C[C@@H](CC(F)(F)F)CS(C)(=O)=O, C6H11F3O2S

Frequencies (harmonic, cm-1): 26, 36, 56, 123, 164, 172, 196, 245, 248, 271, 311, 333, 365, 390, 408, 460, 471, 523, 542, 573, 668, 708, 789, 845, 878, 893, 921, 969, 980, 992, 1063, 1087, 1146, 1158, 1178, 1210, 1246, 1277, 1289, 1315, 1344, 1356, 1373, 1400, 1420, 1424, 1456, 1462, 1467, 1484, 1506, 1519, 3035, 3056, 3064, 3065, 3070, 3111, 3121, 3136, 3144, 3168, 3177
Zero-point energy: 111.3 kcal/mol
Entropy at 298.15 K (vibrations below 60 cm^-1 counted as 60): 473.2 J/(mol K)
Rotational constants (GHz): 1.412, 0.471, 0.415

23
C[C@@H](CC(F)(F)F)CS(C)(=O)=O C6H11F3O2S
C -1.07 0.62 -1.90
C -0.24 0.49 -0.63
C 0.07 1.87 -0.06
C 1.26 1.91 0.86
F 1.50 3.15 1.29
F 1.12 1.13 1.94
F 2.37 1.49 0.23
C -0.97 -0.39 0.40
S -0.61 -2.12 0.24
C 1.03 -2.26 0.88
O -1.49 -2.83 1.13
O -0.58 -2.47 -1.15
H -1.31 -0.37 -2.29
H -0.52 1.17 -2.66
H -2.00 1.16 -1.70
H 0.71 0.02 -0.89
H 0.29 2.57 -0.87
H -0.79 2.27 0.50
H -2.06 -0.34 0.27
H -0.75 -0.14 1.43
H 1.71 -1.65 0.29
H 1.03 -1.96 1.92
H 1.29 -3.31 0.78

CC(CC(N)=O)CC(N)=O, C6H12N2O2

Frequencies (harmonic, cm-1): 44, 71, 128, 138, 159, 183, 222, 254, 321, 337, 438, 444, 458, 512, 544, 572, 622, 660, 729, 752, 845, 882, 886, 907, 954, 985, 1058, 1076, 1132, 1145, 1168, 1204, 1250, 1300, 1322, 1359, 1373, 1413, 1418, 1427, 1490, 1496, 1506, 1510, 1630, 1645, 1738, 1761, 3029, 3048, 3058, 3067, 3101, 3110, 3116, 3123, 3519, 3609, 3685, 3753
Zero-point energy: 118.2 kcal/mol
Entropy at 298.15 K (vibrations below 60 cm^-1 counted as 60): 430.5 J/(mol K)
Rotational constants (GHz): 2.010, 0.961, 0.742

22
CC(CC(N)=O)CC(N)=O C6H12N2O2
C 1.88 0.49 -0.81
C 0.80 -0.51 -0.43
C -0.38 -0.41 -1.40
C -1.43 -1.47 -1.11
N -2.53 -1.03 -0.46
O -1.27 -2.63 -1.45
C 0.37 -0.34 1.04
C -0.25 1.00 1.33
N 0.52 1.89 2.00
O -1.39 1.29 0.98
H 1.50 1.52 -0.76
H 2.22 0.32 -1.83
H 2.74 0.42 -0.15
H 1.21 -1.52 -0.51
H -0.01 -0.59 -2.41
H -0.82 0.59 -1.36
H -3.18 -1.72 -0.15
H -2.49 -0.14 0.02
H -0.36 -1.10 1.30
H 1.25 -0.50 1.68
H 1.46 1.66 2.28
H 0.16 2.80 2.19

C[C@@H](CC(N)=O)CS(C)(=O)=O, C6H13NO3S

Frequencies (harmonic, cm-1): 29, 49, 128, 137, 150, 167, 207, 233, 240, 299, 320, 360, 371, 378, 456, 458, 499, 541, 551, 670, 734, 750, 776, 845, 869, 894, 943, 972, 982, 984, 1057, 1081, 1142, 1158, 1166, 1191, 1254, 1285, 1325, 1349, 1356, 1362, 1388, 1418, 1433, 1453, 1463, 1464, 1491, 1504, 1506, 1640, 1755, 3041, 3052, 3060, 3062, 3075, 3115, 3120, 3128, 3130, 3168, 3177, 3558, 3712
Zero-point energy: 125.3 kcal/mol
Entropy at 298.15 K (vibrations below 60 cm^-1 counted as 60): 458.9 J/(mol K)
Rotational constants (GHz): 1.624, 0.654, 0.553

24
C[C@@H](CC(N)=O)CS(C)(=O)=O C6H13NO3S
C -1.70 -0.90 -1.56
C -1.06 0.16 -0.67
C -1.61 0.11 0.76
C -1.33 -1.21 1.46
N -0.22 -1.22 2.24
O -2.03 -2.19 1.31
C 0.46 0.02 -0.75
S 1.32 1.37 0.03
C 2.98 1.18 -0.53
O 0.80 2.60 -0.51
O 1.32 1.18 1.46
H -2.78 -0.81 -1.55
H -1.45 -1.90 -1.22
H -1.36 -0.79 -2.59
H -1.31 1.15 -1.07
H -2.70 0.20 0.71
H -1.22 0.94 1.35
H 0.37 -0.41 2.33
H 0.01 -2.07 2.73
H 0.78 0.03 -1.79
H 0.81 -0.90 -0.27
H 3.55 1.97 -0.04
H 3.35 0.21 -0.22
H 3.02 1.30 -1.61

C[C@@H](CC(N)=O)C[N+](=O)[O-], C5H10N2O3

Frequencies (harmonic, cm-1): 38, 49, 101, 135, 153, 187, 244, 320, 348, 415, 437, 461, 501, 558, 610, 631, 731, 773, 852, 884, 912, 926, 973, 986, 1060, 1130, 1145, 1174, 1208, 1258, 1296, 1344, 1363, 1386, 1416, 1421, 1429, 1485, 1490, 1503, 1512, 1604, 1638, 1764, 3040, 3056, 3070, 3102, 3116, 3123, 3128, 3174, 3583, 3719
Zero-point energy: 102.9 kcal/mol
Entropy at 298.15 K (vibrations below 60 cm^-1 counted as 60): 423.7 J/(mol K)
Rotational constants (GHz): 2.081, 0.969, 0.760

20
C[C@@H](CC(N)=O)C[N+](=O)[O-] C5H10N2O3
C -0.00 1.53 1.53
C -0.27 0.18 0.87
C -1.07 0.35 -0.42
C -1.45 -0.99 -1.01
N -0.83 -1.33 -2.16
O -2.26 -1.71 -0.45
C 1.02 -0.62 0.67
N 1.99 0.14 -0.17
O 2.89 0.74 0.40
O 1.82 0.14 -1.38
H -0.94 2.02 1.76
H 0.56 1.41 2.46
H 0.57 2.18 0.87
H -0.87 -0.44 1.54
H -2.00 0.87 -0.19
H -0.51 0.96 -1.14
H -0.98 -2.26 -2.51
H -0.00 -0.83 -2.45
H 1.52 -0.79 1.62
H 0.83 -1.56 0.15

C[C@@H](CC1CC1)CC(F)(F)F, C8H13F3

Frequencies (harmonic, cm-1): 25, 68, 87, 98, 161, 171, 246, 263, 303, 345, 372, 427, 430, 475, 544, 557, 677, 781, 804, 837, 850, 872, 891, 901, 948, 979, 1002, 1045, 1057, 1079, 1092, 1130, 1140, 1168, 1204, 1205, 1214, 1229, 1267, 1291, 1310, 1333, 1360, 1392, 1416, 1426, 1431, 1473, 1483, 1490, 1507, 1514, 1519, 3007, 3033, 3038, 3057, 3063, 3107, 3126, 3138, 3139, 3144, 3148, 3226, 3240
Zero-point energy: 126.3 kcal/mol
Entropy at 298.15 K (vibrations below 60 cm^-1 counted as 60): 444.5 J/(mol K)
Rotational constants (GHz): 1.835, 0.578, 0.493

24
C[C@@H](CC1CC1)CC(F)(F)F C8H13F3
C -1.91 -1.34 0.57
C -0.54 -0.85 0.14
C -0.68 0.21 -0.95
C 0.62 0.67 -1.56
C 1.34 1.88 -1.03
C 0.65 1.94 -2.36
C 0.29 -0.31 1.30
C 0.66 -1.31 2.36
F -0.39 -1.68 3.11
F 1.18 -2.43 1.84
F 1.57 -0.80 3.21
H -2.49 -1.65 -0.30
H -2.46 -0.54 1.08
H -1.85 -2.19 1.25
H 0.01 -1.69 -0.29
H -1.33 -0.19 -1.73
H -1.20 1.08 -0.54
H 1.25 -0.13 -1.93
H 0.88 2.40 -0.21
H 2.42 1.87 -1.02
H -0.27 2.50 -2.42
H 1.26 1.97 -3.25
H 1.24 0.09 0.93
H -0.23 0.51 1.80

C[C@@H](CC=O)CC(N)=O, C6H11NO2

Frequencies (harmonic, cm-1): 53, 94, 132, 149, 181, 214, 242, 329, 363, 430, 454, 467, 540, 551, 651, 742, 805, 868, 908, 925, 972, 1002, 1012, 1070, 1112, 1155, 1175, 1210, 1252, 1298, 1326, 1350, 1382, 1415, 1426, 1431, 1487, 1490, 1504, 1506, 1648, 1756, 1765, 2940, 3019, 3042, 3053, 3065, 3115, 3120, 3121, 3129, 3550, 3702
Zero-point energy: 106.8 kcal/mol
Entropy at 298.15 K (vibrations below 60 cm^-1 counted as 60): 407.2 J/(mol K)
Rotational constants (GHz): 2.063, 1.412, 0.959

20
C[C@@H](CC=O)CC(N)=O C6H11NO2
C -0.56 0.67 -1.89
C -0.56 -0.34 -0.74
C 0.84 -0.95 -0.58
C 0.82 -2.05 0.43
O 1.08 -1.91 1.61
C -1.08 0.28 0.56
C -0.22 1.43 1.07
N 0.71 1.09 1.99
O -0.37 2.57 0.66
H -1.55 1.09 -2.03
H -0.24 0.19 -2.82
H 0.12 1.50 -1.68
H -1.25 -1.15 -1.00
H 1.55 -0.18 -0.27
H 1.16 -1.35 -1.54
H 0.51 -3.05 0.06
H -1.17 -0.49 1.33
H -2.07 0.69 0.38
H 1.35 1.81 2.28
H 0.93 0.13 2.18